Bonds broken and formed (calculated, isolated molecules, 298.15 K, bond dissociation enthalpies in kcal/mol, machine-learned potential, ±0.5 kcal/mol):

C=CC1CN(CO)CCO1 + water (O) → C=C(O)C1CN(CO)CCO1 + hydrogen ([H][H]): ΔH 13.7 kcal/mol
  broken: C-H in C=CC1CN(CO)CCO1 109.7, O-H in water (O) 118.6
  formed: C-O in C=C(O)C1CN(CO)CCO1 110.5, H-H in hydrogen ([H][H]) 104.1